**Reaction enthalpies from bond strengths (computed, gas phase, 298.15 K, bond dissociation enthalpies in kJ/mol, machine-learned potential, ±2 kJ/mol)**

O=Cn1ncnn1 + Cl (hydrogen chloride) → O=C(Cl)n1ncnn1 + [H][H] (hydrogen); broken C-H in O=Cn1ncnn1 412, Cl-H in Cl (hydrogen chloride) 431; formed C-Cl in O=C(Cl)n1ncnn1 346, H-H in [H][H] (hydrogen) 435; ΔH 843 - 781 = 62 kJ/mol

O=Cn1nncc1F + O (water) → O=C(O)n1nncc1F + [H][H] (hydrogen); broken C-H in O=Cn1nncc1F 411, O-H in O (water) 496; formed C-O in O=C(O)n1nncc1F 470, H-H in [H][H] (hydrogen) 435; ΔH 907 - 905 = 2 kJ/mol

O=Cn1nnnc1F + F (hydrogen fluoride) → O=CF + Fc1nnn[nH]1; broken C-N in O=Cn1nnnc1F 370, F-H in F (hydrogen fluoride) 570; formed C-F in O=CF 504, N-H in Fc1nnn[nH]1 442; ΔH 940 - 946 = -6 kJ/mol